**Computed bonds broken and formed (isolated molecules, 298.15 K, bond dissociation enthalpies in kJ/mol, machine-learned potential, ±2 kJ/mol)**

C=C(CCO)COC=CP(C)C + Cl -> C=C(CCl)CCO + CP(C)C=CO: ΔH -9.8 kJ/mol
  broken: C-O in C=C(CCO)COC=CP(C)C 198.2, Cl-H in Cl 431.1
  formed: C-Cl in C=C(CCl)CCO 295.0, O-H in CP(C)C=CO 344.1

C[Si](C)(C)N(CC#N)C(=O)O + F -> O=C(O)F + C[Si](C)(C)NCC#N: ΔH 64.4 kJ/mol
  broken: C-N in C[Si](C)(C)N(CC#N)C(=O)O 441.3, F-H in F 570.3
  formed: C-F in O=C(O)F 508.9, N-H in C[Si](C)(C)NCC#N 438.3

C=NCBr + CCl -> CC=NCBr + Cl: ΔH -58.8 kJ/mol
  broken: C-H in C=NCBr 411.2, C-Cl in CCl 349.7
  formed: C-C in CC=NCBr 388.6, H-Cl in Cl 431.1